Reaction thermochemistry (calculated, gas phase, 298.15 K, from a machine-learned potential, ±3 kJ/mol):

reaction	type	reaction enthalpy (kJ/mol)	Gibbs energy of reaction (kJ/mol)	log10 K
O=CC1(Cl)CCCC1 + methanol, CO = COC(O)C1(Cl)CCCC1	addition of methanol to the carbonyl group	-59.0	-3.0	0.5
O=CC1(Cl)CCCC1 + hydrogen cyanide, C#N = N#CC(O)C1(Cl)CCCC1	addition of hydrogen cyanide to the carbonyl group	-63.6	-14.4	2.5
O=CC1(Cl)CCCC1 + hydroxylamine, NO = ON=CC1(Cl)CCCC1 + water, O	oxime formation	-54.6	-46.7	8.2
O=CC1(Cl)CCCC1 + water, O = OC(O)C1(Cl)CCCC1	hydration of the carbonyl group	-39.0	12.0	-2.1
O=CC1(Cl)CCCC1 + hydrogen peroxide, OO = O=C(O)C1(Cl)CCCC1 + water, O	oxidation of the C(=O)-H group with hydrogen peroxide	-358.8	-351.1	61.5
O=CC1(Cl)CCCC1 + hydrogen, [H][H] = OCC1(Cl)CCCC1	hydrogenation of the C=O bond	-85.7	-46.3	8.1
O=CC1(Cl)CCCC1 + chlorine, ClCl = O=CC1(Cl)CCCC1Cl + hydrogen chloride, Cl	chlorination of a saturated carbon	-122.3	-118.6	20.8
O=CC1(Cl)CCCC1 + chlorine, ClCl = O=CC1(Cl)CCC(Cl)C1 + hydrogen chloride, Cl	chlorination of a saturated carbon	-127.6	-121.9	21.4